Conformers, computed (gas phase, atoms numbered as in the SMILES, hydrogens last, ±0.004 eV)

C#CCc1cccc(CC(C)C)c1:

conformer: shape | relative energy (eV)
- 1: C2-C3-C4-C5 111°; C7-C8-C9-C10 -77°; C8-C9-C10-C11 173° | 0.000
- 2: C2-C3-C4-C5 57°; C7-C8-C9-C10 104°; C8-C9-C10-C11 -61° | 0.005
- 3: C2-C3-C4-C5 -90°; C7-C8-C9-C10 74°; C8-C9-C10-C11 -174° | 0.006
- 4: C2-C3-C4-C5 104°; C7-C8-C9-C10 -103°; C8-C9-C10-C11 -173° | 0.006
- 5: C2-C3-C4-C5 90°; C7-C8-C9-C10 -104°; C8-C9-C10-C11 -174° | 0.008

C#CC/C=C(/C)Cc1ccccc1:

- 1: C2-C3-C4-C5 -107°; C4-C5-C7-C8 109°; C5-C7-C8-C9 118° | 0.000
- 2: C2-C3-C4-C5 118°; C4-C5-C7-C8 111°; C5-C7-C8-C9 -54° | 0.023
- 3: C2-C3-C4-C5 -122°; C4-C5-C7-C8 -108°; C5-C7-C8-C9 -118° | 0.024
- 4: C2-C3-C4-C5 -111°; C4-C5-C7-C8 -108°; C5-C7-C8-C9 -139° | 0.026